Conformers, calculated (isolated molecules, atoms numbered as in the SMILES, hydrogens last, from a machine-learned potential, ±0.1 kcal/mol):

CC(C)OC(=O)Cc1ccco1

conformer: shape | ΔE (kcal/mol)
- 1: C1-C2-O4-C5 -81°; C2-O4-C5-O6 -4°; O4-C5-C7-C8 -56°; C5-C7-C8-C9 119° | 0.00
- 2: C1-C2-O4-C5 -82°; C2-O4-C5-O6 1°; O4-C5-C7-C8 40°; C5-C7-C8-C9 -117° | 0.00
- 3: C1-C2-O4-C5 -79°; C2-O4-C5-O6 -1°; O4-C5-C7-C8 -23°; C5-C7-C8-C9 112° | 0.08
- 4: C1-C2-O4-C5 -156°; C2-O4-C5-O6 -2°; O4-C5-C7-C8 -105°; C5-C7-C8-C9 -110° | 0.49

CC(C)OC(=O)Cc1cccs1

- 1: C1-C2-O4-C5 159°; C2-O4-C5-O6 -5°; O4-C5-C7-C8 -77°; C5-C7-C8-C9 -99° | 0.00
- 2: C1-C2-O4-C5 -153°; C2-O4-C5-O6 -3°; O4-C5-C7-C8 -74°; C5-C7-C8-C9 -103° | 0.17
- 3: C1-C2-O4-C5 -160°; C2-O4-C5-O6 6°; O4-C5-C7-C8 76°; C5-C7-C8-C9 -100° | 0.24
- 4: C1-C2-O4-C5 -155°; C2-O4-C5-O6 -2°; O4-C5-C7-C8 -78°; C5-C7-C8-C9 100° | 0.44
- 5: C1-C2-O4-C5 -84°; C2-O4-C5-O6 3°; O4-C5-C7-C8 70°; C5-C7-C8-C9 -108° | 0.47

CC(C)OC(=O)Cc1ccncc1

- 1: C1-C2-O4-C5 159°; C2-O4-C5-O6 -5°; O4-C5-C7-C8 -85°; C5-C7-C8-C9 101° | 0.00
- 2: C1-C2-O4-C5 159°; C2-O4-C5-O6 -3°; O4-C5-C7-C8 -84°; C5-C7-C8-C9 -79° | 0.01
- 3: C1-C2-O4-C5 159°; C2-O4-C5-O6 -3°; O4-C5-C7-C8 -79°; C5-C7-C8-C9 -83° | 0.02
- 4: C1-C2-O4-C5 155°; C2-O4-C5-O6 2°; O4-C5-C7-C8 82°; C5-C7-C8-C9 -98° | 0.17

C[C@H](CB(O)O)OC(=O)CCC#N

- 1: C1-C2-C3-B4 -58°; C2-C3-B4-O5 72°; C3-B4-O5-H20 179°; C3-B4-O6-H21 3°; C1-C2-O7-C8 -152°; hydrogen bond O6-H···N13 2.03 Å | 0.00
- 2: C1-C2-C3-B4 -62°; C2-C3-B4-O5 -97°; C3-B4-O5-H20 2°; C3-B4-O6-H21 180°; C1-C2-O7-C8 -89°; hydrogen bond O5-H···N13 2.16 Å | 0.99
- 3: C1-C2-C3-B4 -173°; C2-C3-B4-O5 -97°; C3-B4-O5-H20 177°; C3-B4-O6-H21 3°; C1-C2-O7-C8 -143° | 4.04
- 4: C1-C2-C3-B4 -179°; C2-C3-B4-O5 155°; C3-B4-O5-H20 178°; C3-B4-O6-H21 -178°; C1-C2-O7-C8 -84° | 4.73
- 5: C1-C2-C3-B4 -179°; C2-C3-B4-O5 154°; C3-B4-O5-H20 177°; C3-B4-O6-H21 -178°; C1-C2-O7-C8 -82° | 6.16

C[C@H](CB(O)O)OC(=O)CCO

- 1: C1-C2-C3-B4 173°; C2-C3-B4-O5 -9°; C3-B4-O5-H19 8°; C3-B4-O6-H20 178°; C1-C2-O7-C8 -132°; hydrogen bond O5-H···O9 1.87 Å | 0.00
- 2: C1-C2-C3-B4 -176°; C2-C3-B4-O5 -140°; C3-B4-O5-H19 -178°; C3-B4-O6-H20 -1°; C1-C2-O7-C8 -77° | 0.32
- 3: C1-C2-C3-B4 70°; C2-C3-B4-O5 15°; C3-B4-O5-H19 178°; C3-B4-O6-H20 2°; C1-C2-O7-C8 -81° | 0.87
- 4: C1-C2-C3-B4 -167°; C2-C3-B4-O5 -56°; C3-B4-O5-H19 162°; C3-B4-O6-H20 2°; C1-C2-O7-C8 -94° | 1.49